Distorted molecules, computed positions (Å) and forces (kJ/mol/Å, ±0.9). Atoms in the order of the SMILES, hydrogens last

## C=C[C@H](C#N)OC(=O)CCO

Energy above the relaxed shape: 90.6 kJ/mol

C1: at (2.914, 1.304, -2.181); force (-1.8, -1.9, 1.4)
C2: at (2.131, 1.397, -1.111); force (0.3, 1.0, -0.7)
C3: at (1.517, 0.231, -0.399); force (-2.2, 3.2, 7.4)
C4: at (1.835, -1.056, -1.036); force (-1.5, -3.2, -1.6)
N5: at (2.094, -2.052, -1.563); force (-0.7, 3.4, 1.7)
O6: at (0.095, 0.434, -0.402); force (-18.3, 20.2, 4.7)
C7: at (-0.587, -0.265, 0.535); force (82.1, -155.4, -42.7)
O8: at (-0.046, -0.999, 1.322); force (50.5, 14.3, 50.2)
C9: at (-2.028, -0.202, 0.410); force (-69.1, 686.6, 134.1)
C10: at (-2.840, -0.876, 1.416); force (-40.8, -206.6, 52.1)
O11: at (-2.510, -0.615, 2.764); force (10.1, 20.9, -29.7)
H12: at (3.152, 0.349, -2.629); force (0.2, 0.6, 0.2)
H13: at (3.336, 2.190, -2.630); force (0.4, 0.6, 0.1)
H14: at (1.894, 2.357, -0.670); force (-0.2, -0.7, 0.1)
H15: at (1.857, 0.182, 0.637); force (0.2, 0.1, -1.4)
H16: at (-2.218, 1.061, 0.698); force (58.0, -286.6, -73.2)
H17: at (-2.382, -0.139, -0.574); force (-42.6, -60.0, -138.5)
H18: at (-3.903, -0.669, 1.311); force (15.4, 11.8, -15.2)
H19: at (-2.672, -1.926, 1.168); force (-42.3, -48.1, 49.3)
H20: at (-1.605, -0.917, 2.886); force (2.2, -0.1, 1.6)

Bond to hydrogen, length, relaxed length, force on H away from its neighbour:
C1–H12 1.081 1.081 -0.6
C1–H13 1.079 1.079 0.6
C2–H14 1.083 1.083 -0.5
C3–H15 1.091 1.091 -1.3
C9–H16 1.309 1.092 -301.0
C9–H17 1.048 1.091 140.9
C10–H18 1.088 1.088 -11.3
C10–H19 1.092 1.092 28.5
O11–H20 0.962 0.962 2.3

## BrCOCc1cccs1

Energy above the relaxed shape: 57.2 kJ/mol

Br1: at (-1.495, 0.370, -3.048); force (10.9, -16.8, -36.5)
C2: at (-1.658, -0.817, -1.464); force (357.7, 305.2, 88.1)
O3: at (-2.115, -0.086, -0.432); force (-98.7, 51.6, 129.3)
C4: at (-1.278, 0.960, 0.158); force (-161.4, -24.4, -25.8)
C5: at (0.006, 0.443, 0.605); force (143.1, -77.1, 76.3)
C6: at (1.263, 0.607, 0.042); force (-197.6, 118.7, -201.1)
C7: at (2.241, -0.101, 0.738); force (198.2, 38.7, -101.5)
C8: at (1.798, -0.764, 1.818); force (-74.3, 25.4, -53.9)
S9: at (0.125, -0.653, 1.991); force (-73.5, 92.0, -41.7)
H10: at (-0.644, -1.181, -1.268); force (-6.4, -4.3, -34.2)
H11: at (-2.289, -1.545, -1.713); force (-255.3, -257.9, -86.7)
H12: at (-1.187, 1.766, -0.562); force (35.3, 2.9, -28.5)
H13: at (-1.915, 1.367, 0.967); force (41.5, -47.7, -31.3)
H14: at (1.333, 1.193, -0.965); force (25.8, -107.5, 206.4)
H15: at (3.281, -0.135, 0.414); force (-26.0, 8.5, 22.3)
H16: at (2.399, -1.309, 2.456); force (80.8, -107.3, 118.8)

Bond to hydrogen, length, relaxed length, force on H away from its neighbour:
C2–H10 1.095 1.087 -10.6
C2–H11 0.995 1.081 372.3
C4–H12 1.085 1.092 24.0
C4–H13 1.107 1.086 -64.3
C6–H14 1.167 1.081 -230.5
C7–H15 1.090 1.080 -31.7
C8–H16 1.032 1.076 177.1

## CCC[C@H](C#N)N(C)C

Energy above the relaxed shape: 774.3 kJ/mol

C1: at (1.411, 2.501, 1.974); force (-389.7, -168.4, -27.0)
C2: at (0.181, 1.810, 0.914); force (488.1, 218.7, 256.0)
C3: at (0.649, 0.476, 0.526); force (14.2, -60.7, -333.2)
C4: at (-0.536, -0.069, -0.468); force (1938.8, 338.9, -977.3)
C5: at (-1.532, -0.109, 0.134); force (-2893.5, -183.4, 1117.2)
N6: at (-2.902, -0.236, 0.433); force (1112.9, 96.9, -193.1)
N7: at (-0.074, -1.250, -1.159); force (117.2, 278.0, -68.9)
C8: at (-0.952, -1.343, -2.248); force (79.8, -560.3, -271.4)
C9: at (0.235, -2.321, -0.308); force (-517.2, -371.4, -167.8)
H10: at (1.074, 3.512, 2.272); force (87.3, -38.8, -61.8)
H11: at (2.338, 2.263, 1.517); force (91.1, 65.2, -27.4)
H12: at (1.264, 1.866, 2.848); force (44.4, 10.0, 18.0)
H13: at (0.234, 2.576, 0.165); force (-97.4, -14.3, -67.7)
H14: at (-0.634, 1.713, 1.557); force (-168.6, 45.6, 39.5)
H15: at (0.688, -0.255, 1.290); force (20.8, -30.6, 116.2)
H16: at (1.604, 0.403, -0.113); force (-131.2, 33.5, 97.6)
H17: at (-0.444, 0.718, -1.378); force (-69.9, -94.9, 204.8)
H18: at (-0.868, -0.487, -2.938); force (-21.2, -45.2, 44.1)
H19: at (-2.018, -1.752, -2.112); force (103.6, 106.0, 33.4)
H20: at (-0.413, -2.331, -2.731); force (-155.7, 215.9, -8.8)
H21: at (-0.947, -2.457, 0.106); force (302.8, -93.3, 40.7)
H22: at (0.964, -2.093, 0.414); force (66.8, 7.3, 74.4)
H23: at (0.451, -3.326, -0.959); force (-23.3, 245.4, 162.2)

Bond to hydrogen, length, relaxed length, force on H away from its neighbour:
C1–H10 1.107 1.088 -78.7
C1–H11 1.061 1.089 76.8
C1–H12 1.090 1.091 2.6
C2–H13 1.073 1.093 32.2
C2–H14 1.043 1.092 151.9
C3–H15 1.058 1.091 105.8
C3–H16 1.151 1.090 -165.1
C4–H17 1.207 1.092 -221.7
C8–H18 1.103 1.089 -64.3
C8–H19 1.150 1.099 -129.8
C8–H20 1.225 1.087 -239.2
C9–H21 1.260 1.099 -260.7
C9–H22 1.051 1.087 99.0
C9–H23 1.217 1.088 -293.6

## CC(=O)C[C@H]1CCC=C[C@@H]1c1ccncc1

Energy above the relaxed shape: 38.4 kJ/mol

C1: at (-3.757, -1.981, 0.115); force (0.6, 1.3, -0.1)
C2: at (-2.303, -1.648, 0.333); force (-1.8, -0.4, 2.9)
O3: at (-1.741, -1.907, 1.376); force (0.4, 0.3, -1.4)
C4: at (-1.592, -0.978, -0.824); force (-0.9, 1.2, 0.9)
C5: at (-0.142, -0.620, -0.530); force (2.6, -1.0, -1.6)
C6: at (0.634, -0.312, -1.810); force (1.6, -0.7, 2.7)
C7: at (0.051, 0.887, -2.551); force (-5.0, -0.1, -1.7)
C8: at (-0.267, 2.016, -1.616); force (0.5, -1.5, 4.0)
C9: at (-0.300, 1.881, -0.288); force (-1.5, 1.0, -5.0)
C10: at (-0.055, 0.584, 0.433); force (0.3, 5.3, -5.9)
C11: at (1.257, 0.564, 1.186); force (-34.4, 4.7, -22.5)
C12: at (2.342, 1.368, 0.855); force (0.3, 0.6, -2.0)
C13: at (3.525, 1.241, 1.575); force (43.7, 53.1, -34.4)
N14: at (3.697, 0.389, 2.586); force (83.4, 140.4, -111.7)
C15: at (2.632, -0.310, 2.819); force (105.7, -425.8, 517.1)
C16: at (1.427, -0.330, 2.244); force (-169.2, 77.7, -169.9)
H17: at (-4.153, -2.503, 0.981); force (0.2, 0.4, 0.2)
H18: at (-3.869, -2.599, -0.775); force (-0.6, -1.0, -1.4)
H19: at (-4.324, -1.065, -0.057); force (0.8, -0.3, 0.8)
H20: at (-2.171, -0.095, -1.112); force (-0.1, 0.0, 0.0)
H21: at (-1.655, -1.663, -1.677); force (0.7, -0.7, -0.6)
H22: at (0.315, -1.477, -0.034); force (0.1, 0.4, -0.5)
H23: at (1.672, -0.099, -1.543); force (-1.8, -0.3, -0.7)
H24: at (0.645, -1.189, -2.460); force (0.4, 0.2, 0.2)
H25: at (-0.858, 0.601, -3.093); force (2.5, 0.5, 1.7)
H26: at (0.750, 1.231, -3.314); force (1.0, 0.5, -1.4)
H27: at (-0.485, 2.983, -2.054); force (0.2, 0.5, -0.3)
H28: at (-0.517, 2.746, 0.328); force (0.3, 0.3, 0.1)
H29: at (-0.838, 0.460, 1.185); force (-0.3, -0.2, 1.5)
H30: at (2.273, 2.086, 0.049); force (0.4, -0.2, 0.8)
H31: at (4.379, 1.860, 1.327); force (-2.1, 3.1, -4.4)
H32: at (2.795, -1.066, 3.725); force (-45.0, 144.0, -179.5)
H33: at (0.616, -0.983, 2.540); force (17.1, -3.6, 12.2)

Bond to hydrogen, length, relaxed length, force on H away from its neighbour:
C1–H17 1.086 1.086 -0.1
C1–H18 1.089 1.089 1.8
C1–H19 1.091 1.091 -0.8
C4–H20 1.094 1.094 0.1
C4–H21 1.096 1.096 0.9
C5–H22 1.091 1.091 -0.5
C6–H23 1.093 1.093 -1.9
C6–H24 1.092 1.092 -0.3
C7–H25 1.096 1.096 -3.0
C7–H26 1.090 1.090 1.8
C8–H27 1.084 1.084 0.5
C9–H28 1.084 1.084 0.2
C10–H29 1.093 1.093 1.3
C12–H30 1.082 1.082 -0.8
C13–H31 1.084 1.084 1.1
C15–H32 1.191 1.082 -234.1
C16–H33 1.082 1.082 -7.3

## CC[C@H](Cl)Cc1ccccc1

Energy above the relaxed shape: 22.6 kJ/mol

C1: at (2.776, 0.954, -1.592); force (-10.1, -389.0, 398.1)
C2: at (1.523, 1.110, -0.688); force (28.9, 44.3, -70.0)
C3: at (0.228, 0.967, -1.466); force (-5.9, 2.8, 6.7)
Cl4: at (0.137, 2.238, -2.741); force (-0.4, 0.0, 0.4)
C5: at (-1.021, 1.078, -0.597); force (-1.7, 0.5, -0.6)
C6: at (-1.123, -0.061, 0.382); force (-0.4, -0.2, -1.0)
C7: at (-1.477, -1.336, -0.060); force (-0.1, -1.7, 2.5)
C8: at (-1.545, -2.404, 0.827); force (0.9, 1.8, -2.6)
C9: at (-1.259, -2.210, 2.175); force (-1.5, -0.4, -1.5)
C10: at (-0.911, -0.943, 2.627); force (1.4, 2.5, 0.9)
C11: at (-0.842, 0.122, 1.735); force (-0.1, -2.0, -0.3)
H12: at (2.842, 1.636, -2.322); force (19.7, 235.5, -248.4)
H13: at (3.665, 0.968, -0.912); force (-51.3, 25.8, -71.3)
H14: at (2.761, -0.093, -1.989); force (4.0, 89.7, -6.2)
H15: at (1.491, 0.375, 0.119); force (23.5, -6.8, -11.7)
H16: at (1.537, 2.098, -0.223); force (-6.6, -0.1, 4.3)
H17: at (0.220, 0.023, -2.011); force (0.1, -0.9, -0.8)
H18: at (-0.994, 2.032, -0.068); force (0.2, -0.5, -0.5)
H19: at (-1.896, 1.092, -1.248); force (-0.4, -1.1, 0.3)
H20: at (-1.709, -1.493, -1.106); force (-0.1, 0.3, -0.3)
H21: at (-1.823, -3.385, 0.468); force (-0.3, 0.0, 0.5)
H22: at (-1.314, -3.037, 2.866); force (0.1, -1.6, 1.3)
H23: at (-0.693, -0.782, 3.674); force (-0.2, -0.2, -0.5)
H24: at (-0.569, 1.107, 2.091); force (0.2, 1.3, 0.6)

Bond to hydrogen, length, relaxed length, force on H away from its neighbour:
C1–H12 1.001 1.088 342.8
C1–H13 1.119 1.090 -83.7
C1–H14 1.120 1.090 -81.7
C2–H15 1.092 1.092 -4.8
C2–H16 1.092 1.092 1.7
C3–H17 1.090 1.090 1.2
C5–H18 1.091 1.091 -0.7
C5–H19 1.091 1.091 0.1
C7–H20 1.083 1.083 0.3
C8–H21 1.081 1.081 -0.1
C9–H22 1.079 1.079 2.1
C10–H23 1.082 1.082 -0.6
C11–H24 1.082 1.082 1.4

## C=CC(=O)/C=C/[C@H](O)C(C)(C)C

Energy above the relaxed shape: 41.6 kJ/mol

C1: at (1.152, 3.421, 2.415); force (-352.3, 66.0, 212.7)
C2: at (2.133, 3.098, 1.648); force (305.5, -69.5, -196.3)
C3: at (2.085, 2.117, 0.534); force (-58.8, -53.7, -27.7)
O4: at (3.097, 1.714, -0.009); force (31.7, 38.1, 22.8)
C5: at (0.763, 1.570, 0.112); force (86.4, -52.2, -17.9)
C6: at (0.706, 0.515, -0.700); force (17.8, -91.6, -95.8)
C7: at (-0.558, -0.163, -1.212); force (-26.1, 119.9, 171.7)
O8: at (-1.685, 0.673, -0.894); force (-22.5, -141.4, 39.0)
C9: at (-0.831, -1.553, -0.586); force (61.6, 31.9, -127.7)
C10: at (0.385, -2.444, -0.912); force (-126.2, 2.8, 29.1)
C11: at (-1.007, -1.428, 0.876); force (-30.0, -156.8, 221.1)
C12: at (-2.101, -2.144, -1.225); force (111.7, 43.3, -99.0)
H13: at (1.283, 4.137, 3.242); force (-8.6, -42.6, -47.0)
H14: at (0.106, 2.993, 2.305); force (146.8, 57.4, 10.8)
H15: at (3.153, 3.492, 1.773); force (-56.4, -4.6, 11.4)
H16: at (-0.127, 1.949, 0.516); force (-99.1, 55.0, 43.5)
H17: at (1.631, 0.093, -1.118); force (-21.4, 30.7, 38.2)
H18: at (-0.473, -0.261, -2.269); force (7.6, -20.9, -97.2)
H19: at (-1.587, 1.495, -1.333); force (21.0, 99.5, -60.0)
H20: at (0.142, -3.447, -0.576); force (7.6, -27.1, -23.6)
H21: at (0.571, -2.410, -1.971); force (16.4, -27.5, -45.6)
H22: at (1.261, -2.147, -0.386); force (65.9, 37.5, 38.2)
H23: at (-1.836, -0.794, 1.167); force (-21.0, 9.1, -15.5)
H24: at (-0.129, -1.050, 1.414); force (-0.1, -7.9, -29.5)
H25: at (-1.222, -2.472, 1.315); force (28.2, 140.1, -54.8)
H26: at (-2.941, -1.493, -1.028); force (-25.2, -6.3, -2.9)
H27: at (-1.935, -2.238, -2.331); force (-31.3, 9.0, 84.5)
H28: at (-2.246, -3.133, -0.828); force (-29.4, -38.2, 17.8)

Bond to hydrogen, length, relaxed length, force on H away from its neighbour:
C1–H13 1.102 1.080 -64.0
C1–H14 1.136 1.081 -157.9
C2–H15 1.101 1.082 -52.6
C5–H16 1.048 1.080 120.8
C6–H17 1.099 1.083 -44.3
C7–H18 1.065 1.098 99.0
O8–H19 0.937 0.960 117.6
C10–H20 1.085 1.090 16.0
C10–H21 1.076 1.091 46.9
C10–H22 1.064 1.090 83.6
C11–H23 1.083 1.090 17.2
C11–H24 1.097 1.090 -17.3
C11–H25 1.153 1.090 -153.0
C12–H26 1.081 1.087 15.3
C12–H27 1.122 1.092 -88.7
C12–H28 1.076 1.090 45.7

## CC(=O)OCC(=O)C[C@H](O)CO

Energy above the relaxed shape: 41.8 kJ/mol

C1: at (3.137, 1.711, 1.363); force (-3.5, 3.1, -0.1)
C2: at (1.953, 0.843, 1.084); force (8.5, -13.6, -7.5)
O3: at (1.975, -0.176, 0.437); force (-5.7, 7.4, 6.6)
O4: at (0.839, 1.338, 1.649); force (-5.0, 0.8, 1.4)
C5: at (-0.362, 0.666, 1.308); force (2.7, -0.2, -2.6)
C6: at (-0.744, 0.914, -0.141); force (3.6, 2.7, 3.3)
O7: at (-0.033, 1.570, -0.868); force (-2.7, -1.0, -0.3)
C8: at (-2.030, 0.295, -0.618); force (-1.3, 0.6, -3.9)
C9: at (-1.914, -1.199, -0.962); force (-0.4, 1.0, 0.7)
O10: at (-1.888, -1.980, 0.214); force (6.6, -3.7, 0.2)
C11: at (-0.698, -1.550, -1.838); force (-3.8, -8.9, -5.1)
O12: at (0.394, -1.976, -1.045); force (-435.2, -630.6, -297.2)
H13: at (3.057, 2.599, 0.737); force (1.1, 0.0, 0.3)
H14: at (3.139, 2.031, 2.401); force (0.2, 0.5, 1.3)
H15: at (4.046, 1.175, 1.121); force (1.0, -1.2, -0.8)
H16: at (-0.290, -0.407, 1.482); force (0.1, 1.2, 0.0)
H17: at (-1.132, 1.071, 1.960); force (-0.8, 0.3, 1.2)
H18: at (-2.805, 0.392, 0.144); force (-0.3, -0.2, 0.5)
H19: at (-2.334, 0.844, -1.509); force (0.6, -1.3, 1.2)
H20: at (-2.820, -1.453, -1.515); force (0.5, -0.1, -0.5)
H21: at (-1.004, -2.375, 0.234); force (-6.8, 1.2, 2.6)
H22: at (-0.951, -2.399, -2.470); force (0.6, 3.9, 1.2)
H23: at (-0.429, -0.707, -2.477); force (2.8, -1.0, 2.8)
H24: at (0.837, -1.317, -0.738); force (437.3, 639.1, 294.9)

Bond to hydrogen, length, relaxed length, force on H away from its neighbour:
C1–H13 1.089 1.089 -0.3
C1–H14 1.086 1.086 1.4
C1–H15 1.083 1.083 1.6
C5–H16 1.089 1.089 -1.2
C5–H17 1.087 1.087 1.4
C8–H18 1.091 1.091 0.5
C8–H19 1.090 1.090 -1.8
C9–H20 1.091 1.091 -0.1
O10–H21 0.968 0.968 -6.6
C11–H22 1.088 1.088 -3.9
C11–H23 1.091 1.091 -1.7
O12–H24 0.851 0.968 828.6